Calculated electron affinities of radicals (gas phase, 298.15 K, from a machine-learned potential, ±0.02 eV):

radical: anion, electron affinity (eV)
COC(=O)[CH]C(C)F: COC(=O)[CH-]C(C)F, 2.086
N#C[CH]c1ccon1: N#C[CH-]c1ccon1, 2.278
O=C1[CH]C(O)CN1O: O=C1[CH-]C(O)CN1O, 2.399
[O]C1CC(=O)N(O)C1: O=C1CC([O-])CN1O, 2.717
[O]N1CC(O)CC1=O: O=C1CC(O)CN1[O-], 1.821
[CH2]C(=O)NC(CS)CCC=O: [CH2-]C(=O)NC(CS)CCC=O, 2.032
CC(=O)[N]C(CS)CCC=O: CC(=O)[N-]C(CS)CCC=O, 3.201
CC(=O)NC(C[S])CCC=O: CC(=O)NC(C[S-])CCC=O, 2.690
CC(=O)NC(CS)C[CH]C=O: CC(=O)NC(CS)C[CH-]C=O, 2.675
C=C(C)CC(C)OC(=O)[CH]c1ccc(C#N)cc1: C=C(C)CC(C)OC(=O)[CH-]c1ccc(C#N)cc1, 2.672
COC1=CC=C(Cc2ccccc2)[N]1: COc1ccc(Cc2ccccc2)[n-]1, 1.820